Calculated tautomeric equilibria (gas phase, 298.15 K, from a machine-learned potential, ±0.4 kcal/mol)

{"tautomer_a": "CC(C)C1=C(O)NC1F", "tautomer_b": "CC(C)C1C(=O)NC1F", "delta_h_a_to_b_kcal_per_mol": -33.1, "delta_g_a_to_b_kcal_per_mol": -32.9, "b_at_equilibrium": ">99"}
{"tautomer_a": "CC(C)C1C(O)=NC1F", "tautomer_b": "CC(C)C1C(=O)NC1F", "delta_h_a_to_b_kcal_per_mol": -17.0, "delta_g_a_to_b_kcal_per_mol": -17.2, "b_at_equilibrium": ">99"}
{"tautomer_a": "CC(C)C1C=C(O)N1", "tautomer_b": "CC(C)C1CC(=O)N1", "delta_h_a_to_b_kcal_per_mol": -31.7, "delta_g_a_to_b_kcal_per_mol": -31.8, "b_at_equilibrium": ">99"}
{"tautomer_a": "CC(C)C1CC(O)=N1", "tautomer_b": "CC(C)C1CC(=O)N1", "delta_h_a_to_b_kcal_per_mol": -15.3, "delta_g_a_to_b_kcal_per_mol": -15.7, "b_at_equilibrium": ">99"}
{"tautomer_a": "CC1C(O)=NC1=C(N)O", "tautomer_b": "CC1C(=O)NC1C(N)=O", "delta_h_a_to_b_kcal_per_mol": -41.5, "delta_g_a_to_b_kcal_per_mol": -41.7, "b_at_equilibrium": ">99"}
{"tautomer_a": "CC1C(=O)NC1C(=N)O", "tautomer_b": "CC1C(=O)NC1C(N)=O", "delta_h_a_to_b_kcal_per_mol": -11.7, "delta_g_a_to_b_kcal_per_mol": -12.1, "b_at_equilibrium": ">99"}
{"tautomer_a": "CC1=C(O)NC1C(N)=O", "tautomer_b": "CC1C(=O)NC1C(N)=O", "delta_h_a_to_b_kcal_per_mol": -28.7, "delta_g_a_to_b_kcal_per_mol": -28.4, "b_at_equilibrium": ">99"}
{"tautomer_a": "CC1C(O)=NC1CCl", "tautomer_b": "CC1C(=O)NC1CCl", "delta_h_a_to_b_kcal_per_mol": -14.9, "delta_g_a_to_b_kcal_per_mol": -15.3, "b_at_equilibrium": ">99"}
{"tautomer_a": "CC1=C(O)NC1CCl", "tautomer_b": "CC1C(=O)NC1CCl", "delta_h_a_to_b_kcal_per_mol": -30.3, "delta_g_a_to_b_kcal_per_mol": -30.2, "b_at_equilibrium": ">99"}
{"tautomer_a": "CC1=C(O)NC1CF", "tautomer_b": "CC1C(=O)NC1CF", "delta_h_a_to_b_kcal_per_mol": -30.3, "delta_g_a_to_b_kcal_per_mol": -30.2, "b_at_equilibrium": ">99"}
{"tautomer_a": "CC1C(O)=NC1CF", "tautomer_b": "CC1C(=O)NC1CF", "delta_h_a_to_b_kcal_per_mol": -15.4, "delta_g_a_to_b_kcal_per_mol": -15.8, "b_at_equilibrium": ">99"}
{"tautomer_a": "CC1CN=C1O", "tautomer_b": "CC1CNC1=O", "delta_h_a_to_b_kcal_per_mol": -15.8, "delta_g_a_to_b_kcal_per_mol": -16.3, "b_at_equilibrium": ">99"}
{"tautomer_a": "CC1=C(O)NC1", "tautomer_b": "CC1CNC1=O", "delta_h_a_to_b_kcal_per_mol": -31.0, "delta_g_a_to_b_kcal_per_mol": -30.9, "b_at_equilibrium": ">99"}